## Conformers, calculated (isolated molecules, atoms numbered as in the SMILES, hydrogens last, ±0.1 kcal/mol)

### COc1nnc([C@@](/C=N/O)(CN)C(C)C)n1C

conformer  shape                                                                                                                          ΔE (kcal/mol)
1          C1-O2-C3-N4 1°; N5-C6-C7-C8 -112°; C6-C7-C8-N9 -22°; C8-N9-O10-H22 -174°; C6-C7-C11-N12 -70°; hydrogen bond N12-H···N5 2.25 Å  0.00
2          C1-O2-C3-N4 0°; N5-C6-C7-C8 33°; C6-C7-C8-N9 131°; C8-N9-O10-H22 180°; C6-C7-C11-N12 -50°                                      0.74
3          C1-O2-C3-N4 0°; N5-C6-C7-C8 140°; C6-C7-C8-N9 -23°; C8-N9-O10-H22 177°; C6-C7-C11-N12 63°                                      0.92
4          C1-O2-C3-N4 0°; N5-C6-C7-C8 139°; C6-C7-C8-N9 129°; C8-N9-O10-H22 -179°; C6-C7-C11-N12 -63°                                    1.57
5          C1-O2-C3-N4 -1°; N5-C6-C7-C8 -137°; C6-C7-C8-N9 11°; C8-N9-O10-H22 -175°; C6-C7-C11-N12 -63°                                   1.74

### COc1nnc([C@@](/C=N\O)(CN)C(C)C)n1C

conformer  shape                                                                                        ΔE (kcal/mol)
1          C1-O2-C3-N4 -1°; N5-C6-C7-C8 -139°; C6-C7-C8-N9 32°; C8-N9-O10-H22 179°; C6-C7-C11-N12 -63°  0.00
2          C1-O2-C3-N4 -1°; N5-C6-C7-C8 -152°; C6-C7-C8-N9 52°; C8-N9-O10-H22 177°; C6-C7-C11-N12 178°  0.83
3          C1-O2-C3-N4 -1°; N5-C6-C7-C8 -149°; C6-C7-C8-N9 42°; C8-N9-O10-H22 179°; C6-C7-C11-N12 -51°  1.52
4          C1-O2-C3-N4 1°; N5-C6-C7-C8 138°; C6-C7-C8-N9 145°; C8-N9-O10-H22 180°; C6-C7-C11-N12 60°    2.17

### O=C(/C=C/c1ccco1)OC[N+](=O)[O-]

conformer  shape                                                                                           ΔE (kcal/mol)
1          O1-C2-C3-C4 -1°; C3-C4-C5-C6 179°; O1-C2-O10-C11 4°; C2-O10-C11-N12 79°; O10-C11-N12-O13 177°   0.00
2          O1-C2-C3-C4 176°; C3-C4-C5-C6 180°; O1-C2-O10-C11 -4°; C2-O10-C11-N12 -81°; O10-C11-N12-O13 3°  0.66
3          O1-C2-C3-C4 -178°; C3-C4-C5-C6 1°; O1-C2-O10-C11 5°; C2-O10-C11-N12 80°; O10-C11-N12-O13 177°   2.01

### O=C(/C=C\c1ccco1)OC[N+](=O)[O-]

conformer  shape                                                                                             ΔE (kcal/mol)
1          O1-C2-C3-C4 1°; C3-C4-C5-C6 -1°; O1-C2-O10-C11 4°; C2-O10-C11-N12 80°; O10-C11-N12-O13 -5°        0.00
2          O1-C2-C3-C4 4°; C3-C4-C5-C6 -2°; O1-C2-O10-C11 -4°; C2-O10-C11-N12 -77°; O10-C11-N12-O13 -180°    0.02
3          O1-C2-C3-C4 -159°; C3-C4-C5-C6 21°; O1-C2-O10-C11 2°; C2-O10-C11-N12 81°; O10-C11-N12-O13 -179°   2.70
4          O1-C2-C3-C4 119°; C3-C4-C5-C6 174°; O1-C2-O10-C11 -2°; C2-O10-C11-N12 79°; O10-C11-N12-O13 -180°  4.01
5          O1-C2-C3-C4 127°; C3-C4-C5-C6 171°; O1-C2-O10-C11 -3°; C2-O10-C11-N12 81°; O10-C11-N12-O13 -1°    4.01

### COC(=O)/C=C/[C@@H](O)C(F)(F)F

conformer  shape                                                                                     ΔE (kcal/mol)
1          C1-O2-C3-O4 0°; O2-C3-C5-C6 179°; C5-C6-C7-O8 1°; C6-C7-O8-H19 -177°; C6-C7-C9-F10 63°    0.00
2          C1-O2-C3-O4 0°; O2-C3-C5-C6 0°; C5-C6-C7-O8 2°; C6-C7-O8-H19 -177°; C6-C7-C9-F10 63°      0.69
3          C1-O2-C3-O4 0°; O2-C3-C5-C6 -2°; C5-C6-C7-O8 8°; C6-C7-O8-H19 60°; C6-C7-C9-F10 174°      0.81
4          C1-O2-C3-O4 0°; O2-C3-C5-C6 179°; C5-C6-C7-O8 132°; C6-C7-O8-H19 179°; C6-C7-C9-F10 -54°  1.02
5          C1-O2-C3-O4 0°; O2-C3-C5-C6 180°; C5-C6-C7-O8 116°; C6-C7-O8-H19 55°; C6-C7-C9-F10 56°    1.27

### COC(=O)/C=C\[C@@H](O)C(F)(F)F

conformer  shape                                                                                                                   ΔE (kcal/mol)
1          C1-O2-C3-O4 0°; O2-C3-C5-C6 168°; C5-C6-C7-O8 69°; C6-C7-O8-H19 -74°; C6-C7-C9-F10 57°; hydrogen bond O8-H···O4 1.95 Å  0.00
2          C1-O2-C3-O4 1°; O2-C3-C5-C6 179°; C5-C6-C7-O8 -31°; C6-C7-O8-H19 48°; C6-C7-C9-F10 52°; hydrogen bond O8-H···O4 1.73 Å  0.49
3          C1-O2-C3-O4 0°; O2-C3-C5-C6 -180°; C5-C6-C7-O8 144°; C6-C7-O8-H19 -174°; C6-C7-C9-F10 -175°                             1.46
4          C1-O2-C3-O4 -1°; O2-C3-C5-C6 -21°; C5-C6-C7-O8 80°; C6-C7-O8-H19 -68°; C6-C7-C9-F10 -62°                                3.37